Enthalpies of isomers of C6H12NPS (computed, gas phase, 298.15 K, ±0.8 kJ/mol)

{"isomer": "CP(C)[C@@H]1CS[C@H]2N[C@H]21", "relative_enthalpy_kj_per_mol": 6}
{"isomer": "CP(C)[C@@H]1CS[C@@H]2N[C@H]12", "relative_enthalpy_kj_per_mol": 0}